## Enthalpies of isomers of C9H15NO (computed, gas phase, 298.15 K, from a machine-learned potential, ±0.02 eV)

isomer: ΔH relative to the lowest isomer listed (eV)
- Cc1nc(C(C)(C)C)c(C)o1: 0.000
- N#CC[C@@H](O)C1CCCCC1: 0.164
- C=C[C@@H]1CC[C@@H](C(C)=O)CN1: 0.905
- COCC(C)(C)n1cccc1: 1.011
- CC(=O)[C@@H]1[C@@H]2CCC[C@@H]2N1C: 1.145
- C1C[C@@H]2CCO[C@H]3NC[C@@]23C1: 1.154
- C1CO[C@@H]2CNC[C@H]3C[C@]32C1: 1.397
- C1N[C@@H]2C[C@@H]3C[C@@H]3C[C@@H]2CO1: 1.509
- CO/N=C/[C@@H]1CCC[C@@H]2C[C@@H]21: 2.909